# Calculated enthalpies of homolysis (isolated molecules, 298.15 K, some bonds left out, from a machine-learned potential, ±1.8 kJ/mol)

## CSC#[N+][O-]

bond: radicals formed; enthalpy of homolysis (kJ/mol)
- C-S: [CH3] + [O-][N+]#C[S]; 248
- C-S: C[S] + [C]#[N+][O-]; 324
- C-H: [CH2]SC#[N+][O-] + [H]; 404

## CN=NCOC(C)=O

- C-N: CN=[N] + [CH2]OC(C)=O; 221
- C-N: [CH3] + CC(=O)OCN=[N]; 228
- C-O: [CH2]N=NC + CC([O])=O; 319
- C-H: CN=N[CH]OC(C)=O + [H]; 349
- C-H: [CH2]N=NCOC(C)=O + [H]; 369
- C-C: CN=NCO[C]=O + [CH3]; 399
- C-H: [CH2]C(=O)OCN=NC + [H]; 413